Computed conformers (isolated molecules, atoms numbered as in the SMILES, hydrogens last, from a machine-learned potential, ±0.4 kJ/mol)

**C=CC/C=C(\C1CC1)N(C)C**

conformer: shape | relative energy (kJ/mol)
1: C1-C2-C3-C4 -8°; C2-C3-C4-C5 109°; C4-C5-C6-C7 -133°; C4-C5-N9-C10 -132° | 0.00
2: C1-C2-C3-C4 6°; C2-C3-C4-C5 -94°; C4-C5-C6-C7 -144°; C4-C5-N9-C10 -127° | 2.00
3: C1-C2-C3-C4 8°; C2-C3-C4-C5 -106°; C4-C5-C6-C7 -74°; C4-C5-N9-C10 -128° | 2.25
4: C1-C2-C3-C4 -125°; C2-C3-C4-C5 109°; C4-C5-C6-C7 -138°; C4-C5-N9-C10 2° | 2.32
5: C1-C2-C3-C4 -117°; C2-C3-C4-C5 -123°; C4-C5-C6-C7 -137°; C4-C5-N9-C10 -130° | 2.42

**N#CCCC(=O)Cc1ccc([N+](=O)[O-])cc1**

1: C2-C3-C4-C5 179°; C3-C4-C5-O6 -7°; C4-C5-C7-C8 -81°; C5-C7-C8-C9 113°; C10-C11-N12-O13 0° | 0.00
2: C2-C3-C4-C5 -67°; C3-C4-C5-O6 -25°; C4-C5-C7-C8 -68°; C5-C7-C8-C9 126°; C10-C11-N12-O13 -4° | 0.15
3: C2-C3-C4-C5 179°; C3-C4-C5-O6 -6°; C4-C5-C7-C8 163°; C5-C7-C8-C9 -111°; C10-C11-N12-O13 -179° | 2.46
4: C2-C3-C4-C5 70°; C3-C4-C5-O6 19°; C4-C5-C7-C8 -56°; C5-C7-C8-C9 107°; C10-C11-N12-O13 180° | 3.03

**CC(=O)N/C=C/OCS**

1: C1-C2-N4-C5 179°; C2-N4-C5-C6 -174°; C5-C6-O7-C8 -5°; C6-O7-C8-S9 -77°; O7-C8-S9-H18 83° | 0.00
2: C1-C2-N4-C5 -179°; C2-N4-C5-C6 -178°; C5-C6-O7-C8 -140°; C6-O7-C8-S9 -68°; O7-C8-S9-H18 -68° | 2.02
3: C1-C2-N4-C5 179°; C2-N4-C5-C6 1°; C5-C6-O7-C8 156°; C6-O7-C8-S9 -71°; O7-C8-S9-H18 -69° | 2.14
4: C1-C2-N4-C5 -178°; C2-N4-C5-C6 -180°; C5-C6-O7-C8 1°; C6-O7-C8-S9 -179°; O7-C8-S9-H18 -73° | 3.45
5: C1-C2-N4-C5 178°; C2-N4-C5-C6 5°; C5-C6-O7-C8 6°; C6-O7-C8-S9 -77°; O7-C8-S9-H18 -72° | 5.52

**NC(=O)c1ccc(C2CC2)s1**

1: H12-N1-C2-O3 -9°; N1-C2-C4-C5 -172°; C6-C7-C8-C9 -28° | 0.00
2: H12-N1-C2-O3 -162°; N1-C2-C4-C5 6°; C6-C7-C8-C9 -99° | 0.41
3: H12-N1-C2-O3 -179°; N1-C2-C4-C5 180°; C6-C7-C8-C9 35° | 1.21

**C#CCCSC(=O)CF**

1: C2-C3-C4-S5 177°; C3-C4-S5-C6 79°; C4-S5-C6-O7 1°; S5-C6-C8-F9 0° | 0.00
2: C2-C3-C4-S5 64°; C3-C4-S5-C6 79°; C4-S5-C6-O7 0°; S5-C6-C8-F9 -3° | 0.68
3: C2-C3-C4-S5 -179°; C3-C4-S5-C6 -172°; C4-S5-C6-O7 0°; S5-C6-C8-F9 0° | 5.90
4: C2-C3-C4-S5 177°; C3-C4-S5-C6 79°; C4-S5-C6-O7 0°; S5-C6-C8-F9 178° | 8.83
5: C2-C3-C4-S5 63°; C3-C4-S5-C6 79°; C4-S5-C6-O7 1°; S5-C6-C8-F9 -176° | 8.90

**N#CCC1=C[C@H](C(N)=O)C1**

1: C2-C3-C4-C5 -2°; C5-C6-C7-N8 100°; C6-C7-N8-H15 -4° | 0.00
2: C2-C3-C4-C5 121°; C5-C6-C7-N8 -25°; C6-C7-N8-H15 -169° | 1.29
3: C2-C3-C4-C5 -123°; C5-C6-C7-N8 112°; C6-C7-N8-H15 -180° | 2.28